## Electron affinities of radicals (calculated, isolated molecules, 298.15 K, machine-learned potential, ±0.5 kcal/mol)

{"radical": "COC([O])CF", "anion": "COC([O-])CF", "electron_affinity_kcal_per_mol": 61.9}
{"radical": "COC([O])COC(C)=O", "anion": "COC([O-])COC(C)=O", "electron_affinity_kcal_per_mol": 61.6}
{"radical": "[CH2]C(=O)OCC(O)OC", "anion": "[CH2-]C(=O)OCC(O)OC", "electron_affinity_kcal_per_mol": 52.9}
{"radical": "COC([O])C[N+](=O)[O-]", "anion": "COC([O-])C[N+](=O)[O-]", "electron_affinity_kcal_per_mol": 72.5}
{"radical": "COCC([O])CC#N", "anion": "COCC([O-])CC#N", "electron_affinity_kcal_per_mol": 61.7}
{"radical": "COCC(O)[CH]C#N", "anion": "COCC(O)[CH-]C#N", "electron_affinity_kcal_per_mol": 41.4}
{"radical": "COCC([O])CC(N)=O", "anion": "COCC([O-])CC(N)=O", "electron_affinity_kcal_per_mol": 66.9}
{"radical": "COCC(O)[CH]C(N)=O", "anion": "COCC(O)[CH-]C(N)=O", "electron_affinity_kcal_per_mol": 46.1}
{"radical": "COCC(O)CC([NH])=O", "anion": "COCC(O)CC([NH-])=O", "electron_affinity_kcal_per_mol": 78.6}
{"radical": "COCC([O])CC1CC1", "anion": "COCC([O-])CC1CC1", "electron_affinity_kcal_per_mol": 48.1}
{"radical": "COCC(O)C[S]", "anion": "COCC(O)C[S-]", "electron_affinity_kcal_per_mol": 57.4}
{"radical": "COCC([O])C[N+](=O)[O-]", "anion": "COCC([O-])C[N+](=O)[O-]", "electron_affinity_kcal_per_mol": 64.5}
{"radical": "COCC[C](O)C#N", "anion": "COCC[C-](O)C#N", "electron_affinity_kcal_per_mol": 23.8}
{"radical": "COCCC([O])C#N", "anion": "COCCC([O-])C#N", "electron_affinity_kcal_per_mol": 66.4}
{"radical": "COCC[C](O)C=O", "anion": "COCC[C-](O)C=O", "electron_affinity_kcal_per_mol": 35.1}
{"radical": "COCCC([O])C=O", "anion": "COCCC([O-])C=O", "electron_affinity_kcal_per_mol": 56.9}
{"radical": "CP(C)C([O])CCCl", "anion": "CP(C)C([O-])CCCl", "electron_affinity_kcal_per_mol": 54.4}
{"radical": "CP(C)CC([NH])O", "anion": "CP(C)CC([NH-])O", "electron_affinity_kcal_per_mol": 37.7}
{"radical": "CP(C)CC(N)[O]", "anion": "CP(C)CC(N)[O-]", "electron_affinity_kcal_per_mol": 55.6}